Torsional energies of CN(C)/C=C/C(C)(C)C, computed (isolated molecules, the rest relaxed at each angle, atoms numbered as in the SMILES, hydrogens last, machine-learned potential, ±0.1 kcal/mol)

C4-C5-C6-C7 angle (degrees): torsional energy (kcal/mol)
-165: 1.5
-150: 0.8
-135: 0.1
-120: 0.0
-105: 0.2
-90: 0.8
-75: 1.5
-60: 1.8
-45: 1.5
-30: 0.8
-15: 0.2
0: 0.0
15: 0.2
30: 0.8
45: 1.5
60: 1.8
75: 1.5
90: 0.8
105: 0.2
120: 0.0
135: 0.1
150: 0.8
165: 1.5
180: 1.9